# Calculated conformers (isolated molecules, atoms numbered as in the SMILES, hydrogens last, ±0.1 kcal/mol)

## O=CN(CBr)CCc1ccccc1

| conformer | shape | energy above the lowest (kcal/mol) |
| --- | --- | --- |
| 1 | O1-C2-N3-C4 -178°; C2-N3-C4-Br5 98°; C2-N3-C6-C7 86°; N3-C6-C7-C8 58°; C6-C7-C8-C9 80° | 0.00 |
| 2 | O1-C2-N3-C4 -178°; C2-N3-C4-Br5 103°; C2-N3-C6-C7 128°; N3-C6-C7-C8 -50°; C6-C7-C8-C9 136° | 1.34 |
| 3 | O1-C2-N3-C4 3°; C2-N3-C4-Br5 98°; C2-N3-C6-C7 104°; N3-C6-C7-C8 -64°; C6-C7-C8-C9 -85° | 1.41 |
| 4 | O1-C2-N3-C4 177°; C2-N3-C4-Br5 -95°; C2-N3-C6-C7 75°; N3-C6-C7-C8 -176°; C6-C7-C8-C9 85° | 1.63 |

## Sc1cccc(S)c1

| conformer | shape | energy above the lowest (kcal/mol) |
| --- | --- | --- |
| 1 | H9-S1-C2-C3 3°; C5-C6-S7-H13 -178° | 0.00 |
| 2 | H9-S1-C2-C3 0°; C5-C6-S7-H13 -1° | 0.04 |

## C=CCNC(=O)CC(F)(F)F

| conformer | shape | energy above the lowest (kcal/mol) |
| --- | --- | --- |
| 1 | C1-C2-C3-N4 -5°; C2-C3-N4-C5 100°; C3-N4-C5-O6 6°; N4-C5-C7-C8 57°; C5-C7-C8-F9 52° | 0.00 |
| 2 | C1-C2-C3-N4 121°; C2-C3-N4-C5 100°; C3-N4-C5-O6 7°; N4-C5-C7-C8 57°; C5-C7-C8-F9 171° | 0.17 |
| 3 | C1-C2-C3-N4 120°; C2-C3-N4-C5 136°; C3-N4-C5-O6 -4°; N4-C5-C7-C8 -51°; C5-C7-C8-F9 -51° | 0.27 |
| 4 | C1-C2-C3-N4 -112°; C2-C3-N4-C5 83°; C3-N4-C5-O6 7°; N4-C5-C7-C8 53°; C5-C7-C8-F9 173° | 0.91 |

## COC(=O)/N=C/C=C/[N+](=O)[O-]

| conformer | shape | energy above the lowest (kcal/mol) |
| --- | --- | --- |
| 1 | C1-O2-C3-O4 1°; O2-C3-N5-C6 152°; N5-C6-C7-C8 179°; C7-C8-N9-O10 179° | 0.00 |
| 2 | C1-O2-C3-O4 2°; O2-C3-N5-C6 155°; N5-C6-C7-C8 9°; C7-C8-N9-O10 0° | 1.60 |
| 3 | C1-O2-C3-O4 -180°; O2-C3-N5-C6 -149°; N5-C6-C7-C8 -179°; C7-C8-N9-O10 179° | 4.25 |

## COC(=O)/N=C\C=C\[N+](=O)[O-]

| conformer | shape | energy above the lowest (kcal/mol) |
| --- | --- | --- |
| 1 | C1-O2-C3-O4 -1°; O2-C3-N5-C6 107°; N5-C6-C7-C8 -179°; C7-C8-N9-O10 179° | 0.00 |
| 2 | C1-O2-C3-O4 0°; O2-C3-N5-C6 96°; N5-C6-C7-C8 41°; C7-C8-N9-O10 -1° | 1.92 |
| 3 | C1-O2-C3-O4 1°; O2-C3-N5-C6 -102°; N5-C6-C7-C8 42°; C7-C8-N9-O10 -3° | 2.58 |
| 4 | C1-O2-C3-O4 -179°; O2-C3-N5-C6 125°; N5-C6-C7-C8 -180°; C7-C8-N9-O10 176° | 4.64 |

## C1CC[C@@]23CNCN[C@@H]2CCC[C@@]3(S[C@H]2CN2)C1

| conformer | shape | energy above the lowest (kcal/mol) |
| --- | --- | --- |
| 1 | C12-C13-S14-C15 61°; C13-S14-C15-C16 92°; C5 on C4 axial; C9 on C4 equatorial; C12 on C13 axial; S14 on C13 equatorial; C3 on C4 equatorial; C13 on C4 axial; C10 on C9 equatorial; C3 on C4 axial; C5 on C4 equatorial; N8 on C9 axial; S14 on C13 axial; C18 on C13 equatorial | 0.00 |
| 2 | C12-C13-S14-C15 47°; C13-S14-C15-C16 -160°; C5 on C4 axial; C9 on C4 equatorial; C12 on C13 axial; S14 on C13 equatorial; C3 on C4 equatorial; C13 on C4 axial; C10 on C9 equatorial; C3 on C4 axial; C5 on C4 equatorial; N8 on C9 axial; S14 on C13 axial; C18 on C13 equatorial | 0.74 |
| 3 | C12-C13-S14-C15 51°; C13-S14-C15-C16 -157° | 3.38 |
| 4 | C12-C13-S14-C15 145°; C13-S14-C15-C16 -154° | 4.24 |
| 5 | C12-C13-S14-C15 81°; C13-S14-C15-C16 -142° | 6.62 |